Conformers, computed (gas phase, atoms numbered as in the SMILES, hydrogens last, ±0.4 kJ/mol)

**CS/N=C\C=C\P(C)C**

conformer,shape,ΔE (kJ/mol)
1,C1-S2-N3-C4 179°; N3-C4-C5-C6 178°; C5-C6-P7-C8 124°,0.0
2,C1-S2-N3-C4 -180°; N3-C4-C5-C6 -180°; C5-C6-P7-C8 -131°,3.5
3,C1-S2-N3-C4 180°; N3-C4-C5-C6 177°; C5-C6-P7-C8 -138°,3.7
4,C1-S2-N3-C4 -180°; N3-C4-C5-C6 -180°; C5-C6-P7-C8 -50°,13.7

**CS/N=C\C=C\[N+](=O)[O-]**

conformer,shape,ΔE (kJ/mol)
1,C1-S2-N3-C4 180°; N3-C4-C5-C6 -180°; C5-C6-N7-O8 0°,0.0
2,C1-S2-N3-C4 -179°; N3-C4-C5-C6 0°; C5-C6-N7-O8 -180°,4.7

**CS/N=C/C=C/c1ccc(C(F)(F)F)cc1**

conformer,shape,ΔE (kJ/mol)
1,C1-S2-N3-C4 179°; N3-C4-C5-C6 180°; C5-C6-C7-C8 -179°; C9-C10-C11-F12 147°,0.0
2,C1-S2-N3-C4 179°; N3-C4-C5-C6 180°; C5-C6-C7-C8 -1°; C9-C10-C11-F12 137°,0.2
3,C1-S2-N3-C4 180°; N3-C4-C5-C6 1°; C5-C6-C7-C8 0°; C9-C10-C11-F12 163°,11.6
4,C1-S2-N3-C4 179°; N3-C4-C5-C6 -1°; C5-C6-C7-C8 -1°; C9-C10-C11-F12 -112°,11.8

**CS/N=C/C=C\c1ccc(C(F)(F)F)cc1**

conformer,shape,ΔE (kJ/mol)
1,C1-S2-N3-C4 -179°; N3-C4-C5-C6 176°; C5-C6-C7-C8 -41°; C9-C10-C11-F12 -101°,0.0
2,C1-S2-N3-C4 -178°; N3-C4-C5-C6 176°; C5-C6-C7-C8 141°; C9-C10-C11-F12 -54°,0.0
3,C1-S2-N3-C4 -179°; N3-C4-C5-C6 -174°; C5-C6-C7-C8 41°; C9-C10-C11-F12 -108°,0.0
4,C1-S2-N3-C4 180°; N3-C4-C5-C6 179°; C5-C6-C7-C8 -93°; C9-C10-C11-F12 -150°,6.8

**CS/N=C\C=C/c1ccc(C(F)(F)F)cc1**

conformer,shape,ΔE (kJ/mol)
1,C1-S2-N3-C4 -175°; N3-C4-C5-C6 -167°; C5-C6-C7-C8 -144°; C9-C10-C11-F12 -33°,0.0
2,C1-S2-N3-C4 175°; N3-C4-C5-C6 168°; C5-C6-C7-C8 -36°; C9-C10-C11-F12 36°,0.1
3,C1-S2-N3-C4 -175°; N3-C4-C5-C6 -167°; C5-C6-C7-C8 -145°; C9-C10-C11-F12 -133°,0.1
4,C1-S2-N3-C4 -177°; N3-C4-C5-C6 -163°; C5-C6-C7-C8 -145°; C9-C10-C11-F12 -120°,0.2

**CS/N=C\C=C\c1ccc(C(F)(F)F)cc1**

conformer,shape,ΔE (kJ/mol)
1,C1-S2-N3-C4 180°; N3-C4-C5-C6 -179°; C5-C6-C7-C8 -172°; C9-C10-C11-F12 26°,0.0
2,C1-S2-N3-C4 180°; N3-C4-C5-C6 -179°; C5-C6-C7-C8 -175°; C9-C10-C11-F12 43°,0.1